Calculated enthalpies of isomers of C17H25F2N3OS (isolated molecules, 298.15 K, machine-learned potential, ±1 kcal/mol)

isomer: relative enthalpy (kcal/mol)
- FC(F)[C@]12CCCC[C@H]1[C@@H](S[C@H]1COCc3[nH]nnc31)CCCC2: 0.0
- CN[C@H]1CSN[C@@]1(OC)C(F)(F)/C=C/c1ncccc1CC(C)C: 4.1
- Cc1cccc(C[C@]23NOC[C@H]2C[C@H](C(F)F)CSC[C@@H]3CN)n1: 14.1